# Conformers (calculated, isolated molecules, atoms numbered as in the SMILES, hydrogens last, ±0.4 kJ/mol)

## CN(C)c1cccc(CCC2CC2)c1

conformer	shape	energy above the lowest (kJ/mol)
1	C1-N2-C4-C5 -163°; C7-C8-C9-C10 -80°; C8-C9-C10-C11 -62°; C9-C10-C11-C12 -81°	0.0
2	C1-N2-C4-C5 160°; C7-C8-C9-C10 -79°; C8-C9-C10-C11 -64°; C9-C10-C11-C12 -81°	0.1
3	C1-N2-C4-C5 17°; C7-C8-C9-C10 -102°; C8-C9-C10-C11 63°; C9-C10-C11-C12 82°	0.5
4	C1-N2-C4-C5 20°; C7-C8-C9-C10 91°; C8-C9-C10-C11 180°; C9-C10-C11-C12 154°	1.3
5	C1-N2-C4-C5 17°; C7-C8-C9-C10 -90°; C8-C9-C10-C11 180°; C9-C10-C11-C12 83°	1.3

## CN(C)c1cccc(CCC=O)c1

conformer	shape	energy above the lowest (kJ/mol)
1	C1-N2-C4-C5 -161°; C7-C8-C9-C10 84°; C8-C9-C10-C11 77°; C9-C10-C11-O12 12°	0.0
2	C1-N2-C4-C5 -18°; C7-C8-C9-C10 -88°; C8-C9-C10-C11 -180°; C9-C10-C11-O12 0°	0.8
3	C1-N2-C4-C5 -18°; C7-C8-C9-C10 -91°; C8-C9-C10-C11 78°; C9-C10-C11-O12 12°	2.7
4	C1-N2-C4-C5 162°; C7-C8-C9-C10 -91°; C8-C9-C10-C11 78°; C9-C10-C11-O12 12°	2.9
5	C1-N2-C4-C5 162°; C7-C8-C9-C10 -94°; C8-C9-C10-C11 177°; C9-C10-C11-O12 117°	4.6

## CN(C)c1cccc(CCCO)c1

conformer	shape	energy above the lowest (kJ/mol)
1	C1-N2-C4-C5 -163°; C7-C8-C9-C10 76°; C8-C9-C10-C11 60°; C9-C10-C11-O12 60°; C10-C11-O12-H29 -179°	0.0
2	C1-N2-C4-C5 18°; C7-C8-C9-C10 -84°; C8-C9-C10-C11 -61°; C9-C10-C11-O12 -58°; C10-C11-O12-H29 -64°	0.0
3	C1-N2-C4-C5 19°; C7-C8-C9-C10 102°; C8-C9-C10-C11 -61°; C9-C10-C11-O12 -61°; C10-C11-O12-H29 176°	0.6
4	C1-N2-C4-C5 18°; C7-C8-C9-C10 -102°; C8-C9-C10-C11 61°; C9-C10-C11-O12 62°; C10-C11-O12-H29 -176°	0.7
5	C1-N2-C4-C5 -162°; C7-C8-C9-C10 111°; C8-C9-C10-C11 -61°; C9-C10-C11-O12 -179°; C10-C11-O12-H29 -175°	3.8

## CN(C)c1cccc(CCF)c1

conformer	shape	energy above the lowest (kJ/mol)
1	C1-N2-C4-C5 -18°; C7-C8-C9-C10 -89°; C8-C9-C10-F11 -180°	0.0
2	C1-N2-C4-C5 19°; C7-C8-C9-C10 -97°; C8-C9-C10-F11 -68°	1.8
3	C1-N2-C4-C5 -43°; C7-C8-C9-C10 -99°; C8-C9-C10-F11 -67°	3.4
4	C1-N2-C4-C5 -17°; C7-C8-C9-C10 92°; C8-C9-C10-F11 -66°	3.4
5	C1-N2-C4-C5 -19°; C7-C8-C9-C10 -83°; C8-C9-C10-F11 67°	3.4

## CN(C)c1cccc(CCc2ccccc2)c1

conformer	shape	energy above the lowest (kJ/mol)
1	C1-N2-C4-C5 159°; C7-C8-C9-C10 -87°; C8-C9-C10-C11 -62°; C9-C10-C11-C12 -77°	0.0
2	C1-N2-C4-C5 -22°; C7-C8-C9-C10 -93°; C8-C9-C10-C11 -63°; C9-C10-C11-C12 -79°	0.6
3	C1-N2-C4-C5 163°; C7-C8-C9-C10 -96°; C8-C9-C10-C11 63°; C9-C10-C11-C12 -91°	4.1
4	C1-N2-C4-C5 163°; C7-C8-C9-C10 96°; C8-C9-C10-C11 -63°; C9-C10-C11-C12 92°	4.2

## COC(=O)CCc1cccc(-c2ccccc2)c1

conformer	shape	energy above the lowest (kJ/mol)
1	C1-O2-C3-O4 0°; O2-C3-C5-C6 142°; C3-C5-C6-C7 -67°; C5-C6-C7-C8 -80°; C10-C11-C12-C13 -142°	0.0
2	C1-O2-C3-O4 0°; O2-C3-C5-C6 -146°; C3-C5-C6-C7 69°; C5-C6-C7-C8 -92°; C10-C11-C12-C13 -140°	0.1
3	C1-O2-C3-O4 -3°; O2-C3-C5-C6 -53°; C3-C5-C6-C7 -56°; C5-C6-C7-C8 -78°; C10-C11-C12-C13 39°	2.2
4	C1-O2-C3-O4 -1°; O2-C3-C5-C6 -179°; C3-C5-C6-C7 -180°; C5-C6-C7-C8 95°; C10-C11-C12-C13 39°	2.5
5	C1-O2-C3-O4 2°; O2-C3-C5-C6 51°; C3-C5-C6-C7 56°; C5-C6-C7-C8 75°; C10-C11-C12-C13 -142°	2.6